**Acidities, computed (gas phase, 298.15 K, ±0.02 eV)**

**CC(=O)C(C)CCF**

ion formed: atom | deprotonation enthalpy (eV)
[CH2-]C(=O)C(C)CCF: C | 15.673
CC(=O)[C-](C)CCF: C | 15.759

**CC(=O)CCC(C)C**

CC(=O)[CH-]CC(C)C: C | 15.822
[CH2-]C(=O)CCC(C)C: C | 15.936

**CC(=O)CCC(C)CO**

CC(=O)[CH-]CC(C)CO: C | 15.275
[CH2-]C(=O)CCC(C)CO: C | 15.434
CC(=O)CCC(C)C[O-]: O | 15.964

**CC(=O)CCC(C)S**

CC(=O)CCC(C)[S-]: S | 15.002
CC(=O)[CH-]CC(C)S: C | 15.623
[CH2-]C(=O)CCC(C)S: C | 15.785

**CC(=O)NC(C)CCF**

CC(=O)[N-]C(C)CCF: N | 15.403
[CH2-]C(=O)NC(C)CCF: C | 16.202

**CC(=O)NC(C)CCS**

CC(=O)NC(C)CC[S-]: S | 14.690
CC(=O)[N-]C(C)CCS: N | 15.129
[CH2-]C(=O)NC(C)CCS: C | 16.105